Computed positions (Å), a molecule relaxed and distorted. Atoms in the order of the SMILES, hydrogens last

**CC(=O)O[C@@H](C=O)/C=C/c1ccc(Cl)cc1**

Relaxed:
C1: at (0.170, 3.420, 3.635)
C2: at (-0.461, 3.162, 2.304)
O3: at (-1.326, 3.817, 1.787)
O4: at (0.072, 2.059, 1.725)
C5: at (-0.382, 1.816, 0.401)
C6: at (0.168, 2.873, -0.551)
O7: at (1.035, 3.651, -0.258)
C8: at (0.124, 0.477, -0.023)
C9: at (-0.651, -0.436, -0.617)
C10: at (-0.218, -1.745, -1.113)
C11: at (1.131, -2.085, -1.275)
C12: at (1.501, -3.341, -1.727)
C13: at (0.515, -4.274, -2.033)
Cl14: at (0.974, -5.840, -2.604)
C15: at (-0.829, -3.962, -1.894)
C16: at (-1.184, -2.700, -1.438)
H17: at (1.215, 3.683, 3.481)
H18: at (-0.348, 4.234, 4.129)
H19: at (0.138, 2.520, 4.245)
H20: at (-1.472, 1.857, 0.352)
H21: at (-0.272, 2.838, -1.562)
H22: at (1.179, 0.302, 0.152)
H23: at (-1.708, -0.217, -0.733)
H24: at (1.902, -1.359, -1.060)
H25: at (2.541, -3.599, -1.855)
H26: at (-1.581, -4.697, -2.140)
H27: at (-2.233, -2.452, -1.328)

2.397 eV higher:
C1: at (0.192, 3.427, 3.592)
C2: at (-0.473, 3.194, 2.323)
O3: at (-1.317, 3.810, 1.814)
O4: at (0.045, 2.076, 1.737)
C5: at (-0.357, 1.788, 0.373)
C6: at (0.210, 2.908, -0.555)
O7: at (1.036, 3.584, -0.283)
C8: at (0.041, 0.503, 0.025)
C9: at (-0.676, -0.462, -0.575)
C10: at (-0.128, -1.710, -1.108)
C11: at (1.120, -2.073, -1.269)
C12: at (1.552, -3.314, -1.705)
C13: at (0.574, -4.139, -2.035)
Cl14: at (0.906, -5.843, -2.506)
C15: at (-0.806, -4.051, -1.940)
C16: at (-1.137, -2.750, -1.428)
H17: at (1.227, 3.650, 3.527)
H18: at (-0.360, 4.206, 4.058)
H19: at (0.218, 2.528, 4.158)
H20: at (-1.472, 1.838, 0.341)
H21: at (-0.210, 2.872, -1.573)
H22: at (1.193, 0.392, 0.169)
H23: at (-1.729, -0.275, -0.679)
H24: at (1.887, -1.345, -0.992)
H25: at (2.521, -3.668, -1.802)
H26: at (-1.630, -4.727, -2.161)
H27: at (-2.273, -2.439, -1.284)